A relaxed molecule: calculated positions (pm); atoms in the order of the SMILES, hydrogens last

Fc1cc[nH]n1

Positions:
F1 -35.9 127.4 210.8
C2 -16.3 68.1 94.3
C3 -10.3 -70.3 72.1
C4 11.5 -78.8 -63.5
N5 16.6 47.8 -110.2
N6 -0.3 140.7 -13.9
H7 -20.5 -149.8 143.4
H8 23.4 -163.6 -128.6
H9 31.8 78.3 -204.3

Aromatic bonds: C2:C3, C2:N6, C3:C4, C4:N5, N5:N6